**Computed conformers (isolated molecules, atoms numbered as in the SMILES, hydrogens last, ±0.4 kJ/mol)**

**CO/C=C/C(=O)OCC1CC1**

conformer	shape	relative energy (kJ/mol)
1	C1-O2-C3-C4 0°; C3-C4-C5-O6 0°; C4-C5-O7-C8 180°; C5-O7-C8-C9 -78°; O7-C8-C9-C10 -77°	0.00
2	C1-O2-C3-C4 0°; C3-C4-C5-O6 -1°; C4-C5-O7-C8 -179°; C5-O7-C8-C9 -180°; O7-C8-C9-C10 152°	0.80
3	C1-O2-C3-C4 0°; C3-C4-C5-O6 -179°; C4-C5-O7-C8 -179°; C5-O7-C8-C9 78°; O7-C8-C9-C10 77°	2.23
4	C1-O2-C3-C4 0°; C3-C4-C5-O6 179°; C4-C5-O7-C8 -180°; C5-O7-C8-C9 180°; O7-C8-C9-C10 152°	2.79
5	C1-O2-C3-C4 0°; C3-C4-C5-O6 2°; C4-C5-O7-C8 179°; C5-O7-C8-C9 -175°; O7-C8-C9-C10 36°	4.36

**CO/C=C\C(=O)OCC1CC1**

conformer	shape	relative energy (kJ/mol)
1	C1-O2-C3-C4 -180°; C3-C4-C5-O6 -2°; C4-C5-O7-C8 179°; C5-O7-C8-C9 176°; O7-C8-C9-C10 -153°	0.00
2	C1-O2-C3-C4 -179°; C3-C4-C5-O6 -180°; C4-C5-O7-C8 179°; C5-O7-C8-C9 -179°; O7-C8-C9-C10 35°	0.12
3	C1-O2-C3-C4 -179°; C3-C4-C5-O6 -179°; C4-C5-O7-C8 -179°; C5-O7-C8-C9 78°; O7-C8-C9-C10 145°	0.29
4	C1-O2-C3-C4 -178°; C3-C4-C5-O6 179°; C4-C5-O7-C8 179°; C5-O7-C8-C9 -94°; O7-C8-C9-C10 154°	0.29
5	C1-O2-C3-C4 177°; C3-C4-C5-O6 178°; C4-C5-O7-C8 180°; C5-O7-C8-C9 -94°; O7-C8-C9-C10 154°	0.36